## Calculated conformers (gas phase, atoms numbered as in the SMILES, hydrogens last, from a machine-learned potential, ±0.4 kJ/mol)

### C=C[C@H](Br)C[C@@H](C=C)c1ccc(F)cc1

| conformer | shape | ΔE (kJ/mol) |
| --- | --- | --- |
| 1 | C1-C2-C3-Br4 -113°; C2-C3-C5-C6 -65°; C3-C5-C6-C7 178°; C5-C6-C7-C8 3°; C5-C6-C9-C10 116° | 0.00 |
| 2 | C1-C2-C3-Br4 -116°; C2-C3-C5-C6 -64°; C3-C5-C6-C7 179°; C5-C6-C7-C8 -116°; C5-C6-C9-C10 124° | 0.89 |
| 3 | C1-C2-C3-Br4 -116°; C2-C3-C5-C6 -177°; C3-C5-C6-C7 59°; C5-C6-C7-C8 -112°; C5-C6-C9-C10 -62° | 1.77 |
| 4 | C1-C2-C3-Br4 120°; C2-C3-C5-C6 -171°; C3-C5-C6-C7 68°; C5-C6-C7-C8 12°; C5-C6-C9-C10 104° | 6.89 |
| 5 | C1-C2-C3-Br4 111°; C2-C3-C5-C6 -70°; C3-C5-C6-C7 180°; C5-C6-C7-C8 -116°; C5-C6-C9-C10 -57° | 7.42 |

### C=C[C@H](Br)C[C@H](C=C)c1ccc([N+](=O)[O-])cc1

| conformer | shape | ΔE (kJ/mol) |
| --- | --- | --- |
| 1 | C1-C2-C3-Br4 -117°; C2-C3-C5-C6 -179°; C3-C5-C6-C7 -178°; C5-C6-C7-C8 -131°; C5-C6-C9-C10 -120° | 0.00 |
| 2 | C1-C2-C3-Br4 121°; C2-C3-C5-C6 -177°; C3-C5-C6-C7 -179°; C5-C6-C7-C8 -3°; C5-C6-C9-C10 72° | 1.85 |
| 3 | C1-C2-C3-Br4 120°; C2-C3-C5-C6 -178°; C3-C5-C6-C7 -178°; C5-C6-C7-C8 -132°; C5-C6-C9-C10 58° | 2.98 |
| 4 | C1-C2-C3-Br4 -117°; C2-C3-C5-C6 -66°; C3-C5-C6-C7 -64°; C5-C6-C7-C8 118°; C5-C6-C9-C10 61° | 3.10 |
| 5 | C1-C2-C3-Br4 -117°; C2-C3-C5-C6 -66°; C3-C5-C6-C7 -69°; C5-C6-C7-C8 -13°; C5-C6-C9-C10 -95° | 4.81 |

### C=C[C@H](Br)C[C@@H](C=C)c1cccs1

| conformer | shape | ΔE (kJ/mol) |
| --- | --- | --- |
| 1 | C1-C2-C3-Br4 -118°; C2-C3-C5-C6 -66°; C3-C5-C6-C7 177°; C5-C6-C7-C8 -115°; C5-C6-C9-C10 -54° | 0.00 |
| 2 | C1-C2-C3-Br4 -115°; C2-C3-C5-C6 -177°; C3-C5-C6-C7 61°; C5-C6-C7-C8 -112°; C5-C6-C9-C10 -62° | 1.67 |
| 3 | C1-C2-C3-Br4 122°; C2-C3-C5-C6 -175°; C3-C5-C6-C7 61°; C5-C6-C7-C8 -113°; C5-C6-C9-C10 118° | 1.80 |
| 4 | C1-C2-C3-Br4 110°; C2-C3-C5-C6 -70°; C3-C5-C6-C7 179°; C5-C6-C7-C8 -116°; C5-C6-C9-C10 119° | 4.59 |
| 5 | C1-C2-C3-Br4 -118°; C2-C3-C5-C6 72°; C3-C5-C6-C7 177°; C5-C6-C7-C8 4°; C5-C6-C9-C10 111° | 6.59 |

### C=C[C@H](C#CC)C[C@@H](C#CC)C=C

| conformer | shape | ΔE (kJ/mol) |
| --- | --- | --- |
| 1 | C1-C2-C3-C4 3°; C2-C3-C7-C8 -172°; C3-C7-C8-C9 62°; C7-C8-C12-C13 -122° | 0.00 |
| 2 | C1-C2-C3-C4 -125°; C2-C3-C7-C8 -177°; C3-C7-C8-C9 60°; C7-C8-C12-C13 112° | 4.47 |
| 3 | C1-C2-C3-C4 -120°; C2-C3-C7-C8 -64°; C3-C7-C8-C9 174°; C7-C8-C12-C13 119° | 5.86 |
| 4 | C1-C2-C3-C4 -124°; C2-C3-C7-C8 -176°; C3-C7-C8-C9 60°; C7-C8-C12-C13 1° | 7.23 |
| 5 | C1-C2-C3-C4 -124°; C2-C3-C7-C8 -66°; C3-C7-C8-C9 165°; C7-C8-C12-C13 -9° | 12.07 |